# Isomers of C10H12BrN, calculated (isolated molecules, 298.15 K, ±0.5 kcal/mol)

isomer: ΔH relative to the lowest isomer listed (kcal/mol)
NCc1ccc2c(c1)[C@H](Br)CC2: 0.0
C/N=C(\CBr)c1ccc(C)cc1: 14.5
BrC/N=C/CCc1ccccc1: 18.1
C=CCC[C@H](Br)c1ccncc1: 20.2